Electron affinities of radicals, computed (gas phase, 298.15 K, ±2 kJ/mol)

radical	anion	electron affinity (kJ/mol)
CCC1C[C](C(N)=O)CO1	CCC1C[C-](C(N)=O)CO1	147
CCC1CC(C([NH])=O)CO1	CCC1CC(C([NH-])=O)CO1	295